Bond lengths and angles (computed, isolated molecules, atoms numbered as in the SMILES, hydrogens last)

C=C[C@@]1([C@@H](C)[C@@H]2NCC[C@H](F)[C@@H]2N(C)C)CCCO1

| bond | length (Å) |
| --- | --- |
| C1=C2 | 1.331 |
| C2-C3 | 1.510 |
| C3-C4 | 1.542 |
| C4-C5 | 1.526 |
| C4-C6 | 1.539 |
| C6-N7 | 1.462 |
| N7-C8 | 1.456 |
| C8-C9 | 1.530 |
| C9-C10 | 1.514 |
| C10-F11 | 1.397 |
| C10-C12 | 1.533 |
| C12-N13 | 1.462 |
| N13-C14 | 1.452 |
| N13-C15 | 1.456 |
| C3-C16 | 1.534 |
| C16-C17 | 1.524 |
| C17-C18 | 1.522 |
| C18-O19 | 1.429 |
| O19-C3 | 1.435 |
| C12-C6 | 1.547 |

| angle | value (degrees) |
| --- | --- |
| C1-C2-C3 | 124.5 |
| C2-C3-C4 | 110.8 |
| C2-C3-C16 | 109.9 |
| C2-C3-O19 | 109.3 |
| C4-C3-C16 | 115.1 |
| C4-C3-O19 | 106.7 |
| C16-C3-O19 | 104.7 |
| C3-C4-C5 | 112.5 |
| C3-C4-C6 | 111.4 |
| C5-C4-C6 | 113.0 |
| C4-C6-N7 | 112.9 |
| C4-C6-C12 | 111.3 |
| N7-C6-C12 | 115.0 |
| C6-N7-C8 | 111.4 |

C=C[C@@]1([C@@H](C)[C@H]2NCC[C@@H](F)[C@@H]2N(C)C)CCCO1

| bond | length (Å) |
| --- | --- |
| C1=C2 | 1.331 |
| C2-C3 | 1.509 |
| C3-C4 | 1.548 |
| C4-C5 | 1.531 |
| C4-C6 | 1.543 |
| C6-N7 | 1.457 |
| N7-C8 | 1.450 |
| C8-C9 | 1.526 |
| C9-C10 | 1.509 |
| C10-F11 | 1.399 |
| C10-C12 | 1.525 |
| C12-N13 | 1.462 |
| N13-C14 | 1.455 |
| N13-C15 | 1.451 |
| C3-C16 | 1.544 |
| C16-C17 | 1.523 |
| C17-C18 | 1.519 |
| C18-O19 | 1.429 |
| O19-C3 | 1.437 |
| C12-C6 | 1.549 |

| angle | value (degrees) |
| --- | --- |
| C1-C2-C3 | 124.9 |
| C2-C3-C4 | 112.5 |
| C2-C3-C16 | 106.6 |
| C2-C3-O19 | 109.8 |
| C4-C3-C16 | 113.2 |
| C4-C3-O19 | 109.9 |
| C16-C3-O19 | 104.5 |
| C3-C4-C5 | 111.8 |
| C3-C4-C6 | 116.3 |
| C5-C4-C6 | 107.8 |
| C4-C6-N7 | 110.9 |
| C4-C6-C12 | 115.9 |
| N7-C6-C12 | 113.2 |
| C6-N7-C8 | 113.0 |

C=C[C@@]1([C@@H](C)[C@H]2NCC[C@@H](F)[C@H]2N(C)C)CCCO1

| bond | length (Å) |
| --- | --- |
| C1=C2 | 1.332 |
| C2-C3 | 1.511 |
| C3-C4 | 1.544 |
| C4-C5 | 1.530 |
| C4-C6 | 1.532 |
| C6-N7 | 1.460 |
| N7-C8 | 1.454 |
| C8-C9 | 1.528 |
| C9-C10 | 1.511 |
| C10-F11 | 1.396 |
| C10-C12 | 1.534 |
| C12-N13 | 1.461 |
| N13-C14 | 1.451 |
| N13-C15 | 1.456 |
| C3-C16 | 1.531 |
| C16-C17 | 1.533 |
| C17-C18 | 1.536 |
| C18-O19 | 1.424 |
| O19-C3 | 1.439 |
| C12-C6 | 1.554 |

| angle | value (degrees) |
| --- | --- |
| C1-C2-C3 | 126.7 |
| C2-C3-C4 | 111.5 |
| C2-C3-C16 | 113.5 |
| C2-C3-O19 | 107.9 |
| C4-C3-C16 | 115.6 |
| C4-C3-O19 | 105.6 |
| C16-C3-O19 | 101.7 |
| C3-C4-C5 | 110.8 |
| C3-C4-C6 | 113.3 |
| C5-C4-C6 | 110.0 |
| C4-C6-N7 | 111.9 |
| C4-C6-C12 | 111.8 |
| N7-C6-C12 | 114.6 |
| C6-N7-C8 | 112.6 |

C=C[C@@]1([C@H](C)[C@@H]2NCC[C@@H](F)[C@H]2N(C)C)CCCO1

| bond | length (Å) |
| --- | --- |
| C1=C2 | 1.333 |
| C2-C3 | 1.508 |
| C3-C4 | 1.550 |
| C4-C5 | 1.529 |
| C4-C6 | 1.534 |
| C6-N7 | 1.464 |
| N7-C8 | 1.458 |
| C8-C9 | 1.519 |
| C9-C10 | 1.514 |
| C10-F11 | 1.406 |
| C10-C12 | 1.528 |
| C12-N13 | 1.458 |
| N13-C14 | 1.454 |
| N13-C15 | 1.448 |
| C3-C16 | 1.548 |
| C16-C17 | 1.525 |
| C17-C18 | 1.515 |
| C18-O19 | 1.419 |
| O19-C3 | 1.446 |
| C12-C6 | 1.536 |

| angle | value (degrees) |
| --- | --- |
| C1-C2-C3 | 126.8 |
| C2-C3-C4 | 113.8 |
| C2-C3-C16 | 113.3 |
| C2-C3-O19 | 105.0 |
| C4-C3-C16 | 109.5 |
| C4-C3-O19 | 109.9 |
| C16-C3-O19 | 104.9 |
| C3-C4-C5 | 110.8 |
| C3-C4-C6 | 117.6 |
| C5-C4-C6 | 109.9 |
| C4-C6-N7 | 112.5 |
| C4-C6-C12 | 114.5 |
| N7-C6-C12 | 107.1 |
| C6-N7-C8 | 112.1 |

C=C[C@@]1([C@@H](C)CN(C)CCC(=O)O)C[C@@H](OC(F)(F)F)[C@@H](OC)S1

| bond | length (Å) |
| --- | --- |
| C1=C2 | 1.330 |
| C2-C3 | 1.508 |
| C3-C4 | 1.551 |
| C4-C5 | 1.523 |
| C4-C6 | 1.535 |
| C6-N7 | 1.456 |
| N7-C8 | 1.451 |
| N7-C9 | 1.455 |
| C9-C10 | 1.529 |
| C10-C11 | 1.501 |
| C11=O12 | 1.203 |
| C11-O13 | 1.350 |
| C3-C14 | 1.545 |
| C14-C15 | 1.515 |
| C15-O16 | 1.436 |
| O16-C17 | 1.335 |
| C17-F18 | 1.319 |
| C17-F19 | 1.341 |
| C17-F20 | 1.340 |
| C15-C21 | 1.521 |
| C21-O22 | 1.393 |
| O22-C23 | 1.414 |
| C21-S24 | 1.815 |
| S24-C3 | 1.854 |

| angle | value (degrees) |
| --- | --- |
| C1-C2-C3 | 127.6 |
| C2-C3-C4 | 110.6 |
| C2-C3-C14 | 109.8 |
| C2-C3-S24 | 112.4 |
| C4-C3-C14 | 111.0 |
| C4-C3-S24 | 108.0 |
| C14-C3-S24 | 105.0 |
| C3-C4-C5 | 113.1 |
| C3-C4-C6 | 111.8 |
| C5-C4-C6 | 108.8 |
| C4-C6-N7 | 111.2 |
| C6-N7-C8 | 111.9 |
| C6-N7-C9 | 113.0 |
| C8-N7-C9 | 112.5 |

C=C[C@@]1([C@@H](C)CN(C)CCC(=O)O)C[C@H](OC(F)(F)F)[C@@H](OC)S1

| bond | length (Å) |
| --- | --- |
| C1=C2 | 1.331 |
| C2-C3 | 1.509 |
| C3-C4 | 1.550 |
| C4-C5 | 1.528 |
| C4-C6 | 1.533 |
| C6-N7 | 1.457 |
| N7-C8 | 1.456 |
| N7-C9 | 1.460 |
| C9-C10 | 1.522 |
| C10-C11 | 1.505 |
| C11=O12 | 1.203 |
| C11-O13 | 1.349 |
| C3-C14 | 1.533 |
| C14-C15 | 1.512 |
| C15-O16 | 1.440 |
| O16-C17 | 1.339 |
| C17-F18 | 1.338 |
| C17-F19 | 1.324 |
| C17-F20 | 1.335 |
| C15-C21 | 1.531 |
| C21-O22 | 1.399 |
| O22-C23 | 1.413 |
| C21-S24 | 1.830 |
| S24-C3 | 1.840 |

| angle | value (degrees) |
| --- | --- |
| C1-C2-C3 | 127.4 |
| C2-C3-C4 | 111.1 |
| C2-C3-C14 | 109.4 |
| C2-C3-S24 | 113.7 |
| C4-C3-C14 | 113.1 |
| C4-C3-S24 | 107.8 |
| C14-C3-S24 | 101.6 |
| C3-C4-C5 | 111.8 |
| C3-C4-C6 | 113.7 |
| C5-C4-C6 | 106.7 |
| C4-C6-N7 | 116.5 |
| C6-N7-C8 | 109.5 |
| C6-N7-C9 | 110.4 |
| C8-N7-C9 | 111.3 |